# Bond dissociation enthalpies, calculated (gas phase, 298.15 K, some bonds left out, ±0.5 kcal/mol)

## COc1cccnc1Br

| bond | radicals formed | bond dissociation enthalpy (kcal/mol) |
| --- | --- | --- |
| C-O | [CH3] (methyl radical) + [O]c1cccnc1Br | 64.9 |
| C-O | C[O] (methoxy radical) + Brc1[c]cccn1 | 101.7 |
| C-Br | COc1[c]nccc1 + [Br] (bromine atom) | 74.8 |
| C-H | [CH2]Oc1cccnc1Br + [H] (hydrogen atom) | 98.3 |
| C-H | COc1[c]ccnc1Br + [H] (hydrogen atom) | 112.3 |
| C-H | COc1c[c]cnc1Br + [H] (hydrogen atom) | 113.4 |
| C-H | COc1cc[c]nc1Br + [H] (hydrogen atom) | 109.5 |

## CSCC(=O)NO

| bond | radicals formed | bond dissociation enthalpy (kcal/mol) |
| --- | --- | --- |
| C-S | [CH3] (methyl radical) + O=C(C[S])NO | 74.7 |
| C-S | C[S] + [CH2]C(=O)NO | 69.5 |
| C-N | CSC[C]=O + [NH]O | 79.0 |
| N-O | CSCC([NH])=O + [OH] (hydroxyl radical) | 71.0 |
| C-H | [CH2]SCC(=O)NO + [H] (hydrogen atom) | 94.8 |
| C-H | CS[CH]C(=O)NO + [H] (hydrogen atom) | 88.2 |
| N-H | CSCC(=O)[N]O + [H] (hydrogen atom) | 86.1 |
| O-H | CSCC(=O)N[O] + [H] (hydrogen atom) | 79.5 |

## CSCC(=O)NCBr

| bond | radicals formed | bond dissociation enthalpy (kcal/mol) |
| --- | --- | --- |
| C-S | [CH3] (methyl radical) + O=C(C[S])NCBr | 75.8 |
| C-S | C[S] + [CH2]C(=O)NCBr | 71.5 |
| C-C | [CH2]SC + O=[C]NCBr | 83.8 |
| C-N | CSC[C]=O + [NH]CBr | 99.0 |
| C-N | CSCC([NH])=O + [CH2]Br | 98.2 |
| C-Br | [CH2]NC(=O)CSC + [Br] (bromine atom) | 65.0 |
| C-H | [CH2]SCC(=O)NCBr + [H] (hydrogen atom) | 95.7 |
| C-H | CS[CH]C(=O)NCBr + [H] (hydrogen atom) | 89.4 |
| N-H | CSCC(=O)[N]CBr + [H] (hydrogen atom) | 110.9 |
| C-H | CSCC(=O)N[CH]Br + [H] (hydrogen atom) | 96.4 |

## O=C(CB(O)O)N=CCc1ccccc1

| bond | radicals formed | bond dissociation enthalpy (kcal/mol) |
| --- | --- | --- |
| C-C | O=[C]N=CCc1ccccc1 + [CH2]B(O)O | 73.4 |
| C-B | [CH2]C(=O)N=CCc1ccccc1 + O[B]O | 104.0 |
| B-O | O=C(C[B]O)N=CCc1ccccc1 + [OH] (hydroxyl radical) | 150.3 |
| C-N | O=[C]CB(O)O + [N]=CCc1ccccc1 | 78.5 |
| C-C | [CH]=NC(=O)CB(O)O + [CH2]c1ccccc1 (benzyl radical) | 80.5 |
| C-C | [CH2]C=NC(=O)CB(O)O + [c]1ccccc1 (phenyl radical) | 91.7 |
| C-H | O=C([CH]B(O)O)N=CCc1ccccc1 + [H] (hydrogen atom) | 93.0 |
| O-H | [O]B(O)CC(=O)N=CCc1ccccc1 + [H] (hydrogen atom) | 116.0 |
| C-H | O=C(CB(O)O)N=[C]Cc1ccccc1 + [H] (hydrogen atom) | 99.3 |
| C-H | O=C(CB(O)O)N=C[CH]c1ccccc1 + [H] (hydrogen atom) | 79.6 |
| C-H | O=C(CB(O)O)N=CCc1[c]cccc1 + [H] (hydrogen atom) | 112.7 |
| C-H | O=C(CB(O)O)N=CCc1c[c]ccc1 + [H] (hydrogen atom) | 112.9 |
| C-H | O=C(CB(O)O)N=CCc1cc[c]cc1 + [H] (hydrogen atom) | 113.1 |